Conformers (calculated, isolated molecules, atoms numbered as in the SMILES, hydrogens last, ±0.004 eV)

CN(/C=C\N)CCO:

conformer  shape                                                                                        relative energy (eV)
1          C1-N2-C3-C4 -164°; C3-C4-N5-H14 20°; C1-N2-C6-C7 83°; N2-C6-C7-O8 50°; C6-C7-O8-H20 -48°     0.000
2          C1-N2-C3-C4 -158°; C3-C4-N5-H14 -21°; C1-N2-C6-C7 86°; N2-C6-C7-O8 53°; C6-C7-O8-H20 -51°    0.018
3          C1-N2-C3-C4 -80°; C3-C4-N5-H14 -151°; C1-N2-C6-C7 74°; N2-C6-C7-O8 53°; C6-C7-O8-H20 -35°    0.027
4          C1-N2-C3-C4 85°; C3-C4-N5-H14 149°; C1-N2-C6-C7 -164°; N2-C6-C7-O8 -178°; C6-C7-O8-H20 179°  0.110
5          C1-N2-C3-C4 150°; C3-C4-N5-H14 -151°; C1-N2-C6-C7 73°; N2-C6-C7-O8 -69°; C6-C7-O8-H20 179°   0.145

CO[C@@H](O[C@@H]1O[C@@](C=O)(/C(Br)=N/O)N(C=O)[C@@H]1F)n1nccn1:

conformer  shape                                                                                         relative energy (eV)
1          C1-O2-C3-O4 71°; O2-C3-O4-C5 44°; C3-O4-C5-O6 -113°; O6-C7-C8-O9 -138°; O6-C7-C10-Br11 58°    0.000
2          C1-O2-C3-O4 74°; O2-C3-O4-C5 42°; C3-O4-C5-O6 -104°; O6-C7-C8-O9 8°; O6-C7-C10-Br11 66°       0.013
3          C1-O2-C3-O4 173°; O2-C3-O4-C5 -57°; C3-O4-C5-O6 -63°; O6-C7-C8-O9 4°; O6-C7-C10-Br11 66°      0.131
4          C1-O2-C3-O4 62°; O2-C3-O4-C5 -178°; C3-O4-C5-O6 -86°; O6-C7-C8-O9 -129°; O6-C7-C10-Br11 61°   0.133
5          C1-O2-C3-O4 177°; O2-C3-O4-C5 -62°; C3-O4-C5-O6 -143°; O6-C7-C8-O9 -140°; O6-C7-C10-Br11 58°  0.173

CO[C@@H](O[C@@H]1O[C@@](C=O)(/C(Br)=N/O)N(C=O)[C@H]1F)n1nccn1:

conformer  shape                                                                                        relative energy (eV)
1          C1-O2-C3-O4 172°; O2-C3-O4-C5 -57°; C3-O4-C5-O6 -64°; O6-C7-C8-O9 8°; O6-C7-C10-Br11 67°     0.000
2          C1-O2-C3-O4 174°; O2-C3-O4-C5 -75°; C3-O4-C5-O6 -68°; O6-C7-C8-O9 -136°; O6-C7-C10-Br11 58°  0.006
3          C1-O2-C3-O4 -64°; O2-C3-O4-C5 -62°; C3-O4-C5-O6 -65°; O6-C7-C8-O9 5°; O6-C7-C10-Br11 66°     0.010
4          C1-O2-C3-O4 175°; O2-C3-O4-C5 -78°; C3-O4-C5-O6 -68°; O6-C7-C8-O9 -122°; O6-C7-C10-Br11 63°  0.045
5          C1-O2-C3-O4 72°; O2-C3-O4-C5 -167°; C3-O4-C5-O6 52°; O6-C7-C8-O9 9°; O6-C7-C10-Br11 63°      0.150

CO[C@@H](O[C@@H]1O[C@](C=O)(/C(Br)=N/O)N(C=O)[C@@H]1F)n1nccn1:

conformer  shape                                                                                       relative energy (eV)
1          C1-O2-C3-O4 174°; O2-C3-O4-C5 -62°; C3-O4-C5-O6 -70°; O6-C7-C8-O9 47°; O6-C7-C10-Br11 -72°  0.000
2          C1-O2-C3-O4 -61°; O2-C3-O4-C5 -61°; C3-O4-C5-O6 -70°; O6-C7-C8-O9 91°; O6-C7-C10-Br11 -63°  0.004
3          C1-O2-C3-O4 -60°; O2-C3-O4-C5 -116°; C3-O4-C5-O6 47°; O6-C7-C8-O9 89°; O6-C7-C10-Br11 -61°  0.029
4          C1-O2-C3-O4 63°; O2-C3-O4-C5 -176°; C3-O4-C5-O6 -86°; O6-C7-C8-O9 93°; O6-C7-C10-Br11 -61°  0.031
5          C1-O2-C3-O4 73°; O2-C3-O4-C5 -130°; C3-O4-C5-O6 49°; O6-C7-C8-O9 15°; O6-C7-C10-Br11 -68°   0.034